# Bond dissociation enthalpies of CC(C)(C)C1CCC(=O)C(C(N)=O)C1, computed (isolated molecules, 298.15 K, ±2 kJ/mol)

| bond | radicals formed | bond dissociation enthalpy (kJ/mol) |
| --- | --- | --- |
| C-C | CC(C)(C)C1C[CH]C(=O)CC1 + N[C]=O | 331.0 |
| C-C | tert-butyl radical, C[C](C)C + NC(=O)C1C[CH]CCC1=O | 350.8 |
| C-C | methyl radical, [CH3] + C[C](C)C1CCC(=O)C(C(N)=O)C1 | 358.7 |
| C-H | CC(C)(C)C1CCC(=O)[C](C(N)=O)C1 + hydrogen atom, [H] | 359.0 |
| C-H | CC(C)(C)C1C[CH]C(=O)C(C(N)=O)C1 + hydrogen atom, [H] | 371.6 |
| C-H | CC(C)(C)[C]1CCC(=O)C(C(N)=O)C1 + hydrogen atom, [H] | 402.7 |
| C-H | CC(C)(C)C1[CH]CC(=O)C(C(N)=O)C1 + hydrogen atom, [H] | 411.5 |
| C-H | CC(C)(C)C1[CH]C(C(N)=O)C(=O)CC1 + hydrogen atom, [H] | 411.9 |
| C-H | [CH2]C(C)(C)C1CCC(=O)C(C(N)=O)C1 + hydrogen atom, [H] | 425.1 |
| C-N | CC(C)(C)C1CCC(=O)C([C]=O)C1 + amino radical, [NH2] | 426.3 |
| N-H | CC(C)(C)C1CCC(=O)C(C([NH])=O)C1 + hydrogen atom, [H] | 483.5 |